Conformers of CO[C@@H](NC(=O)c1ccccc1)OC(C)=O, calculated (isolated molecules, atoms numbered as in the SMILES, hydrogens last, ±0.004 eV)

| conformer | shape | relative energy (eV) |
| --- | --- | --- |
| 1 | C1-O2-C3-N4 173°; O2-C3-N4-C5 -168°; C3-N4-C5-O6 3°; N4-C5-C7-C8 -158°; O2-C3-O13-C14 109° | 0.000 |
| 2 | C1-O2-C3-N4 169°; O2-C3-N4-C5 -111°; C3-N4-C5-O6 -4°; N4-C5-C7-C8 19°; O2-C3-O13-C14 -70°; hydrogen bond N4-H···O16 2.17 Å | 0.001 |
| 3 | C1-O2-C3-N4 90°; O2-C3-N4-C5 -159°; C3-N4-C5-O6 7°; N4-C5-C7-C8 161°; O2-C3-O13-C14 81° | 0.017 |
| 4 | C1-O2-C3-N4 -52°; O2-C3-N4-C5 -101°; C3-N4-C5-O6 6°; N4-C5-C7-C8 158°; O2-C3-O13-C14 84° | 0.118 |
| 5 | C1-O2-C3-N4 173°; O2-C3-N4-C5 167°; C3-N4-C5-O6 -150°; N4-C5-C7-C8 43°; O2-C3-O13-C14 109° | 0.129 |